Geometry, computed (gas phase, Å, at the energy minimum)

21
C7H8BrF3O2
F 0.4035 -0.8249 -3.3889
H 3.0223 -0.1374 0.3495
C 0.2012 -0.9707 -2.0920
O 0.7877 1.1965 0.4567
F -1.1124 -0.8380 -1.8571
C -1.5204 1.2779 1.1439
C -0.4745 1.8210 0.2236
H -0.0159 -0.6894 0.2910
C 2.1217 -0.7059 0.5400
C 2.1382 -1.8585 1.2012
F 0.5179 -2.2260 -1.7540
H -1.1993 1.0616 2.1570
O 0.9303 -0.0575 -1.4428
H -0.3032 2.8768 0.4265
C -2.7992 1.0612 0.8544
H 1.2290 -2.4179 1.3768
C 0.8659 -0.1055 0.0120
H 3.0599 -2.2761 1.5772
H -3.5121 0.6882 1.5718
Br -3.5717 1.4087 -0.8267
H -0.7690 1.7156 -0.8203
SMILES: C=C[C@@H](OC/C=C\Br)OC(F)(F)F